Geometry and vibrations of COC[Si](C)(C)[C@H]1NCC[C@H]2CC[C@H](C(C)=O)C[C@@H]21, C15H29NO2Si, computed (gas phase, Å, at the energy minimum):

Frequencies (harmonic, cm-1): 17, 36, 55, 63, 69, 79, 91, 106, 117, 128, 139, 147, 163, 176, 190, 200, 220, 228, 241, 260, 282, 297, 332, 344, 353, 360, 407, 418, 453, 485, 499, 525, 554, 586, 634, 650, 700, 700, 716, 746, 781, 787, 813, 818, 835, 856, 862, 880, 910, 918, 934, 948, 972, 976, 993, 1014, 1034, 1052, 1076, 1083, 1118, 1132, 1145, 1153, 1157, 1161, 1176, 1184, 1192, 1202, 1212, 1226, 1247, 1251, 1272, 1285, 1297, 1298, 1300, 1304, 1323, 1330, 1332, 1342, 1360, 1372, 1377, 1388, 1391, 1401, 1402, 1411, 1459, 1460, 1466, 1468, 1472, 1476, 1480, 1484, 1487, 1488, 1492, 1497, 1501, 1503, 1516, 1537, 1763, 2846, 2919, 2944, 2967, 2981, 2987, 2991, 2994, 3009, 3018, 3022, 3027, 3028, 3033, 3045, 3053, 3061, 3070, 3074, 3080, 3102, 3105, 3107, 3116, 3122, 3125, 3133, 3160, 3524
Zero-point energy: 1114.0 kJ/mol
Entropy at 298.15 K (vibrations below 60 cm^-1 counted as 60): 657.6 J/(mol K)
Rotational constants (GHz): 0.551, 0.200, 0.158

48
COC[Si](C)(C)[C@H]1NCC[C@H]2CC[C@H](C(C)=O)C[C@@H]21 C15H29NO2Si
C -3.941 -3.341 2.227
O -3.134 -2.546 1.388
C -3.097 -1.192 1.820
Si -2.081 -0.078 0.672
C -2.178 1.591 1.516
C -2.851 -0.045 -1.024
C -0.325 -0.782 0.577
N -0.428 -2.196 0.199
C 0.840 -2.896 0.323
C 1.842 -2.290 -0.643
C 1.988 -0.793 -0.402
C 2.942 -0.151 -1.401
C 3.113 1.341 -1.144
C 1.752 2.046 -1.141
C 1.907 3.532 -0.878
C 2.780 4.312 -1.832
O 1.366 4.077 0.061
C 0.795 1.396 -0.151
C 0.622 -0.095 -0.418
H -4.970 -2.971 2.241
H -3.556 -3.343 3.252
H -3.926 -4.353 1.833
H -2.693 -1.135 2.843
H -4.120 -0.790 1.874
H -1.986 2.422 0.838
H -3.177 1.733 1.934
H -1.463 1.666 2.337
H -2.820 -1.040 -1.466
H -3.891 0.282 -0.979
H -2.314 0.638 -1.685
H 0.133 -0.669 1.581
H -1.154 -2.663 0.726
H 0.680 -3.951 0.098
H 1.247 -2.830 1.346
H 2.813 -2.780 -0.539
H 1.492 -2.458 -1.665
H 2.405 -0.650 0.606
H 2.548 -0.302 -2.412
H 3.912 -0.652 -1.362
H 3.589 1.491 -0.170
H 3.771 1.779 -1.896
H 1.336 1.953 -2.153
H 2.577 5.373 -1.722
H 2.621 3.998 -2.862
H 3.828 4.129 -1.592
H 1.175 1.550 0.864
H -0.161 1.915 -0.197
H 0.192 -0.230 -1.420